Computed enthalpies of isomers (isolated molecules, 298.15 K, ±0.2 kcal/mol)

C8H13NO2:

isomer: enthalpy above the lowest of these (kcal/mol)
C=C(CO/C=C/CN)C(C)=O: 0.0
C=C(CO/C=C\CN)C(C)=O: 1.6

C7H16ClN:

CC(C)(C)[C@H](N)CCCl: 0.0
CCCC[C@H](Cl)N(C)C: 7.9
CC(C)[C@H](Cl)CN(C)C: 11.9
CC[C@H](Cl)CCN(C)C: 12.0

C8H11NO3:

CC#CC/C(=N\CC(=O)O)OC: 0.0
CC#CC/C(=N/CC(=O)O)OC: 3.2

C8H10F2O2:

C=C(C)/C=C/C(=O)OCC(F)F: 0.0
C=C(C)/C=C\C(=O)OCC(F)F: 6.8